**Effects of one substituent, calculated (gas phase, 298.15 K, machine-learned potential, ±0.5 kcal/mol)**

**Bond dissociation enthalpy**

| substituent | molecule | product | bond dissociation enthalpy (kcal/mol) |
| --- | --- | --- | --- |
| tert-butyl | CC(C)(C)CNS(=O)(=O)CC=O | CC(C)(C)C[N]S(=O)(=O)CC=O + [H] | 100.7 |
| isopropyl | CC(C)CNS(=O)(=O)CC=O | CC(C)C[N]S(=O)(=O)CC=O + [H] | 100.9 |
| ethyl | CCCNS(=O)(=O)CC=O | CCC[N]S(=O)(=O)CC=O + [H] | 100.9 |
| H | CNS(=O)(=O)CC=O | C[N]S(=O)(=O)CC=O + [H] | 101.2 |
| mercapto | O=CCS(=O)(=O)NCS | O=CCS(=O)(=O)[N]CS + [H] | 101.4 |
| methylthio | CSCNS(=O)(=O)CC=O | CSC[N]S(=O)(=O)CC=O + [H] | 101.6 |
| methyl | CCNS(=O)(=O)CC=O | CC[N]S(=O)(=O)CC=O + [H] | 101.8 |
| cyclopropyl | O=CCS(=O)(=O)NCC1CC1 | O=CCS(=O)(=O)[N]CC1CC1 + [H] | 102.4 |
| dimethylamino | CN(C)CNS(=O)(=O)CC=O | CN(C)C[N]S(=O)(=O)CC=O + [H] | 102.5 |
| trifluoromethyl | O=CCS(=O)(=O)NCC(F)(F)F | O=CCS(=O)(=O)[N]CC(F)(F)F + [H] | 102.7 |
| ethynyl | C#CCNS(=O)(=O)CC=O | C#CC[N]S(=O)(=O)CC=O + [H] | 103.0 |
| aminomethyl | NCCNS(=O)(=O)CC=O | NCC[N]S(=O)(=O)CC=O + [H] | 103.2 |
| amino | NCNS(=O)(=O)CC=O | NC[N]S(=O)(=O)CC=O + [H] | 103.2 |
| phenyl | O=CCS(=O)(=O)NCc1ccccc1 | O=CCS(=O)(=O)[N]Cc1ccccc1 + [H] | 103.4 |
| carbamoyl | NC(=O)CNS(=O)(=O)CC=O | NC(=O)C[N]S(=O)(=O)CC=O + [H] | 103.6 |
| benzyl | O=CCS(=O)(=O)NCCc1ccccc1 | O=CCS(=O)(=O)[N]CCc1ccccc1 + [H] | 103.6 |
| hydroxymethyl | O=CCS(=O)(=O)NCCO | O=CCS(=O)(=O)[N]CCO + [H] | 103.6 |
| methoxy | COCNS(=O)(=O)CC=O | COC[N]S(=O)(=O)CC=O + [H] | 103.8 |
| vinyl | C=CCNS(=O)(=O)CC=O | C=CC[N]S(=O)(=O)CC=O + [H] | 104.3 |
| formyl | O=CCNS(=O)(=O)CC=O | O=CC[N]S(=O)(=O)CC=O + [H] | 105.6 |
| cyano | N#CCNS(=O)(=O)CC=O | N#CC[N]S(=O)(=O)CC=O + [H] | 105.7 |
| methoxycarbonyl | COC(=O)CNS(=O)(=O)CC=O | COC(=O)C[N]S(=O)(=O)CC=O + [H] | 105.8 |
| acetamido | CC(=O)NCNS(=O)(=O)CC=O | CC(=O)NC[N]S(=O)(=O)CC=O + [H] | 105.9 |
| methylsulfonyl | CS(=O)(=O)CNS(=O)(=O)CC=O | CS(=O)(=O)C[N]S(=O)(=O)CC=O + [H] | 106.1 |
| acetyl | CC(=O)CNS(=O)(=O)CC=O | CC(=O)C[N]S(=O)(=O)CC=O + [H] | 106.3 |
| hydroxy | O=CCS(=O)(=O)NCO | O=CCS(=O)(=O)[N]CO + [H] | 106.5 |
| carboxy | O=CCS(=O)(=O)NCC(=O)O | O=CCS(=O)(=O)[N]CC(=O)O + [H] | 106.6 |
| chloro | O=CCS(=O)(=O)NCCl | O=CCS(=O)(=O)[N]CCl + [H] | 107.0 |
| fluoro | O=CCS(=O)(=O)NCF | O=CCS(=O)(=O)[N]CF + [H] | 107.2 |
| bromo | O=CCS(=O)(=O)NCBr | O=CCS(=O)(=O)[N]CBr + [H] | 107.3 |
| acetoxy | CC(=O)OCNS(=O)(=O)CC=O | CC(=O)OC[N]S(=O)(=O)CC=O + [H] | 109.0 |
| nitro | O=CCS(=O)(=O)NC[N+](=O)[O-] | O=CCS(=O)(=O)[N]C[N+](=O)[O-] + [H] | 109.2 |

| substituent | molecule | product | bond dissociation enthalpy (kcal/mol) |
| --- | --- | --- | --- |
| chloro | CC(C)(C)C(Cl)CCl | CC(C)(C)[CH]CCl + [Cl] | 81.9 |
| methoxycarbonyl | COC(=O)CC(Cl)C(C)(C)C | COC(=O)C[CH]C(C)(C)C + [Cl] | 84.7 |
| 4-pyridyl | CC(C)(C)C(Cl)Cc1ccncc1 | CC(C)(C)[CH]Cc1ccncc1 + [Cl] | 85.0 |
| H | CC(Cl)C(C)(C)C | C[CH]C(C)(C)C + [Cl] | 85.2 |
| hydroxymethyl | CC(C)(C)C(Cl)CCO | CC(C)(C)[CH]CCO + [Cl] | 85.3 |
| methyl | CCC(Cl)C(C)(C)C | CC[CH]C(C)(C)C + [Cl] | 85.4 |
| hydroxy | CC(C)(C)C(Cl)CO | CC(C)(C)[CH]CO + [Cl] | 86.8 |

**Deprotonation enthalpy**

| substituent | molecule | product | deprotonation enthalpy (kcal/mol) |
| --- | --- | --- | --- |
| 2-thienyl | C=CCNC(=O)Nc1cccs1 | C=CCNC(=O)[N-]c1cccs1 | 338.8 |
| 4-fluorophenyl | C=CCNC(=O)Nc1ccc(F)cc1 | C=CCNC(=O)[N-]c1ccc(F)cc1 | 342.7 |
| cyanomethyl | C=CCNC(=O)NCC#N | C=CCNC(=O)[N-]CC#N | 343.6 |
| silyl | C=CCNC(=O)N[SiH3] | C=CCNC(=O)[N-][SiH3] | 350.4 |
| fluoromethyl | C=CCNC(=O)NCF | C=CCNC(=O)[N-]CF | 352.9 |
| propargyl | C#CCNC(=O)NCC=C | C#CC[N-]C(=O)NCC=C | 352.9 |
| methoxy | C=CCNC(=O)NOC | C=CCNC(=O)[N-]OC | 353.9 |
| benzyl | C=CCNC(=O)NCc1ccccc1 | C=CCNC(=O)[N-]Cc1ccccc1 | 354.6 |
| isopropyl | C=CCNC(=O)NC(C)C | C=CCNC(=O)[N-]C(C)C | 357.6 |
| H | C=CCNC(N)=O | C=CCNC([NH-])=O | 360.7 |